Reaction energies, calculated (isolated molecules, 298.15 K, machine-learned potential, ±0.7 kcal/mol):

reaction: heat of reaction (kcal/mol)
CN(C)c1nnc(Cl)[nH]1 + Br → CN(C)c1nnc(Br)[nH]1 + Cl: -1.0
CN(CCl)c1nnc(Br)[nH]1 + Cl → CN(C)c1nnc(Br)[nH]1 + ClCl: 31.9
C=O + CCC(CC(C)=O)P(C)C → CC(=O)CC(CC=O)P(C)C + C: -11.6
CC(CC(CC=O)P(C)C)=NO + O → CC(=O)CC(CC=O)P(C)C + NO: 10.7
CN=C(C)CC(CC=O)P(C)C + O → CC(=O)CC(CC=O)P(C)C + CN: -0.1
CP(C)C(CC=O)CC(C)(O)O → CC(=O)CC(CC=O)P(C)C + O: 7.0
CC(=O)CC(CC(O)C#N)P(C)C → CC(=O)CC(CC=O)P(C)C + C#N: 17.1
CC(=O)CC(Cl)(CC=O)P(C)C + Cl → CC(=O)CC(CC=O)P(C)C + ClCl: 28.5
COC(C)(O)CC(CC=O)P(C)C → CC(=O)CC(CC=O)P(C)C + CO: 8.2
CC(=O)CC(CC(O)O)P(C)C → CC(=O)CC(CC=O)P(C)C + O: 7.6
COc1ccc(C(O)=CC(C)O)cc1 → COc1ccc(C(O)=CC(C)=O)cc1 + [H][H]: 2.3
COc1ccc(C(O)(Cl)CC(C)=O)cc1 → COc1ccc(C(O)=CC(C)=O)cc1 + Cl: 1.0
COc1ccc(C(O)(O)CC(C)=O)cc1 → COc1ccc(C(O)=CC(C)=O)cc1 + O: 2.7
COc1ccc(C(O)=CC(=O)CCl)cc1 + Cl → COc1ccc(C(O)=CC(C)=O)cc1 + ClCl: 25.6
COc1ccc(C(O)=CC(C)=O)c([N+](=O)[O-])c1 + O → COc1ccc(C(O)=CC(C)=O)cc1 + O[N+](=O)[O-]: 23.9
COc1ccc(C2(O)CC=CCC2C(C)=O)cc1 → COc1ccc(C(O)=CC(C)=O)cc1 + C=CC=C: 22.0
COc1ccc(C(O)C(Cl)C(C)=O)cc1 → COc1ccc(C(O)=CC(C)=O)cc1 + Cl: -6.2
COc1ccc(C(O)=CC(C)=O)cc1[N+](=O)[O-] + O → COc1ccc(C(O)=CC(C)=O)cc1 + O[N+](=O)[O-]: 24.4